Geometry, computed (isolated molecules, Å, at the energy minimum)

44
C13H20N6O4S
H 1.49 2.59 2.38
N -4.98 -2.09 -1.13
O -4.79 0.07 -1.75
C -1.49 2.27 0.11
C 3.30 2.86 -0.37
N 0.40 1.17 1.22
C 1.31 0.13 1.20
O 1.86 -4.35 0.87
O 2.26 -3.20 -1.29
O -0.66 -0.08 -1.29
N 2.89 -1.23 1.81
C 2.23 -1.77 0.83
N 1.22 -0.97 0.40
C 0.56 2.01 2.40
S 2.54 -3.34 0.11
H 0.58 1.38 3.28
H 4.52 -4.52 0.01
C -4.26 -0.97 -1.40
H -3.41 1.28 0.06
H 4.79 -2.76 -0.20
H -1.73 2.92 -0.73
H 1.17 0.77 -1.44
C -2.35 1.02 0.06
H -4.53 -2.96 -0.92
H 4.47 -3.42 1.43
H -2.34 0.80 -2.08
C 2.11 3.01 -0.27
H -2.38 -1.70 -2.09
H -2.54 -1.69 -0.33
H -5.96 -2.08 -1.31
H -0.14 1.74 -2.11
H -1.68 2.83 1.02
C -2.76 -1.12 -1.24
N 0.76 3.13 -0.22
H 0.52 -1.13 -0.31
H 0.45 3.90 0.35
C -0.01 1.90 0.00
N 2.31 -0.00 2.05
H -2.14 0.39 0.93
H 4.35 2.74 -0.43
C -2.06 0.22 -1.20
C 0.14 1.08 -1.28
H -0.29 2.69 2.48
C 4.27 -3.52 0.37
SMILES: C#CN[C@@]1(N(C)c2nnc(S(C)(=O)=O)[nH]2)CC[C@H](CC(N)=O)OC1

37
C12H19N3O3
H -1.16 2.22 5.38
C 0.98 0.20 0.16
H 0.65 -1.36 -1.25
O 0.29 0.99 1.14
C -1.37 2.25 3.12
H -2.70 -2.50 -2.74
C -1.26 2.23 4.32
C 2.15 -0.44 0.90
H -1.35 -1.53 -3.35
H -0.33 -1.51 0.21
O -2.15 -1.00 -1.51
H -0.07 2.51 -0.95
H -1.08 -2.70 -2.04
C -1.79 -1.98 -2.46
C -1.13 1.06 1.08
C 0.06 -0.80 -0.52
H -2.72 1.10 -0.36
H -1.63 2.86 -1.70
H -1.56 0.20 1.61
N 2.98 -2.56 0.06
H 1.41 0.86 -0.59
H 0.28 0.82 -2.73
N -1.56 2.24 1.78
C -1.63 1.07 -0.34
C -0.72 0.90 -2.32
H 2.79 0.38 1.24
N 1.66 -1.28 1.99
C -0.98 2.07 -1.33
H -1.24 3.09 1.33
H 2.41 -1.44 2.66
C 2.98 -1.22 -0.11
C -1.11 -0.10 -1.20
H 2.37 -2.96 0.76
H 0.95 -0.75 2.49
H 3.44 -3.13 -0.62
O 3.57 -0.65 -1.01
H -1.46 0.87 -3.12
SMILES: C#CN[C@@H]1O[C@@H]([C@@H](N)C(N)=O)C[C@]2(OC)CC[C@H]12

37
C12H19N3O3
H -2.64 2.57 2.94
H -0.26 1.08 0.27
O -0.80 0.00 -1.41
O 1.75 -0.29 0.73
H 2.05 -1.00 2.66
H 0.95 -3.54 0.57
C 0.88 -1.58 -1.09
C 0.83 -1.35 0.41
H -3.52 2.08 -0.85
C -0.57 -0.98 0.84
H 0.32 -0.59 -2.95
C 0.99 2.81 -3.17
H -0.67 -0.75 1.90
O -2.96 0.13 2.42
C 1.61 -2.68 0.55
C 2.16 -2.42 -0.89
N 1.49 0.68 -1.84
H 0.80 3.68 -3.74
C -2.37 0.73 0.17
H 1.88 0.80 -0.92
N -2.54 1.94 -0.64
H -2.29 2.97 1.27
C 0.50 -0.37 -1.90
H 1.05 0.46 2.54
H 2.30 -3.27 -1.54
H 2.80 0.56 2.23
H 2.33 -2.75 1.36
C 1.91 -0.06 2.12
H -2.05 1.81 -1.52
C -0.93 0.25 -0.01
N -2.43 2.29 2.00
C -2.64 1.01 1.64
H 0.07 -2.30 -1.29
H -1.26 -1.80 0.62
C 1.22 1.81 -2.52
H -3.03 -0.10 -0.12
H 3.06 -1.81 -0.86
SMILES: C#CN[C@@H]1O[C@@H]([C@H](N)C(N)=O)C[C@@]2(OC)CC[C@H]12

37
C12H19N3O3
H 0.10 0.83 3.74
H -2.00 -0.12 -0.71
C -0.39 -1.04 0.39
H 1.70 2.24 -2.11
N -2.22 -2.17 1.48
O -1.89 -0.66 3.64
C 0.96 1.53 -2.47
O 0.48 1.95 0.19
C -1.21 0.21 -0.03
H 0.38 3.56 1.39
O 1.02 -0.78 0.56
H 0.81 0.20 2.26
H -2.76 -2.04 2.33
H -1.04 2.51 1.50
C -0.25 1.14 -0.74
H -0.50 -1.81 -0.37
H -2.20 -3.16 1.27
H 1.14 1.31 -3.52
C -0.89 -1.65 1.70
H -0.69 3.01 -1.95
H 0.75 -4.00 -2.97
C 0.78 0.33 -1.52
H 2.48 0.39 -0.19
H 0.25 -0.45 -2.06
C 1.76 -0.32 -0.58
H 3.27 -1.71 -0.63
C -0.48 1.95 -2.05
H -0.16 -2.42 1.99
N 2.52 -1.38 -1.21
N 0.13 0.15 3.00
H -1.69 0.67 0.82
C 1.85 -2.37 -1.84
C 1.26 -3.24 -2.44
H -0.83 3.57 0.09
H -1.23 1.48 -2.68
C -0.94 -0.66 2.87
C -0.31 2.94 0.82
SMILES: C#CN[C@@H]1O[C@@H]([C@H](N)C(N)=O)C[C@]2(OC)CC[C@@H]12

34
C11H20N2O
C 0.74 -1.28 2.00
H 1.32 -1.50 2.89
C -0.32 2.05 0.72
H 0.19 2.70 0.01
N -1.61 -0.36 -1.90
C 1.66 0.71 -1.20
H -2.27 0.31 1.36
C -3.51 -0.27 -3.61
C -2.59 -0.32 -2.83
C -1.35 -0.22 1.10
C 1.57 -0.42 1.06
H 1.10 1.05 -2.07
H 0.27 2.01 1.63
H -0.37 0.30 2.95
C -1.39 0.87 -1.14
H -4.31 -0.25 -4.30
H 0.53 -2.23 1.50
N 2.86 -1.07 0.81
H 0.52 -1.02 -0.67
O 2.65 -2.15 -0.13
H -1.28 2.50 0.96
H -1.65 -1.13 0.57
H 3.44 -0.43 0.29
C -0.57 -0.59 2.35
H 2.46 0.08 -1.57
H -0.76 -0.77 -2.26
H 1.85 0.50 1.58
H -1.18 -1.25 2.98
H 3.00 -2.91 0.35
H 2.10 1.59 -0.74
C 0.78 -0.06 -0.22
C -0.55 0.65 0.12
H -2.37 1.23 -0.84
H -0.94 1.64 -1.77
SMILES: C#CNC[C@@]1(C)CCC[C@@H](NO)[C@@H]1C